**Computed heats of reaction (gas phase, 298.15 K, ±0.03 eV)**

reaction	type	ΔH (eV)	ΔG (eV)
CNc1coc(F)c1 + O[N+](=O)[O-] (nitric acid) = CNc1coc(F)c1[N+](=O)[O-] + O (water)	nitration of the aromatic ring with nitric acid	-1.162	-1.104
CNc1coc(F)c1 + ClCl (chlorine) = CNc1cc(F)oc1Cl + Cl (hydrogen chloride)	chlorination of the aromatic ring	-1.081	-1.086